Acidities of C=NC(=O)CS, calculated (gas phase, 298.15 K, ±1.8 kJ/mol)

| ion formed | atom | deprotonation enthalpy (kJ/mol) |
| --- | --- | --- |
| C=NC(=O)C[S-] | S | 1422.1 |
| C=NC(=O)[CH-]S | C | 1459.0 |